# Calculated bonds broken and formed (isolated molecules, 298.15 K, bond dissociation enthalpies in kcal/mol, ±0.5 kcal/mol)

O=[N+]([O-])c1coc(CO)n1 + Cl → O=[N+]([O-])c1coc(CCl)n1 + O; broken C-O in O=[N+]([O-])c1coc(CO)n1 80.9, Cl-H in Cl 103.0; formed C-Cl in O=[N+]([O-])c1coc(CCl)n1 68.9, O-H in O 118.6; ΔH 183.9 - 187.5 = -3.6 kcal/mol